Reaction enthalpies from bond strengths (calculated, isolated molecules, 298.15 K, bond dissociation enthalpies in kJ/mol, ±2 kJ/mol)

NCOCc1ccoc1 + C -> Cc1ccoc1 + COCN
Broken: C-C in NCOCc1ccoc1 442.0, C-H in C 438.0
Formed: C-C in Cc1ccoc1 461.8, C-H in COCN 401.0
ΔH = 880.0 - 862.8 = 17.2 kJ/mol

NCOc1ccco1 + ClCl -> ClCOc1ccco1 + NCl
Broken: C-N in NCOc1ccco1 380.4, Cl-Cl in ClCl 242.0
Formed: C-Cl in ClCOc1ccco1 346.2, N-Cl in NCl 256.4
ΔH = 622.4 - 602.6 = 19.8 kJ/mol